Isomers (calculated, isolated molecules, 298.15 K)

**C4H6F3NO2 (±1.9 kJ/mol)**

isomer: ΔH relative to the lowest isomer listed (kJ/mol)
- COC[C@@H](N=O)C(F)(F)F: 358
- OC[C@@H]1C[N@@]1OC(F)(F)F: 330
- O=[N+]([O-])CCCC(F)(F)F: 300
- O=N[C@@H](CO)CC(F)(F)F: 295
- CCN(C(=O)O)C(F)(F)F: 0

**C4H7NO (±0.7 kJ/mol)**

- CC(=O)/C=C/N: 21
- CC(=O)/C=C\N: 0